## Computed tautomeric equilibria (isolated molecules, 298.15 K, machine-learned potential, ±2 kJ/mol)

{"tautomer_a": "CC(=O)Oc1nc(C(C)=O)cs1", "tautomer_b": "C=C(O)c1csc(OC(C)=O)n1", "delta_h_a_to_b_kj_per_mol": 46, "delta_g_a_to_b_kj_per_mol": 49, "b_at_equilibrium": "<1"}
{"tautomer_a": "CC(=O)Oc1nc(C(C)=O)cs1", "tautomer_b": "C=C(O)Oc1nc(C(C)=O)cs1", "delta_h_a_to_b_kj_per_mol": 92, "delta_g_a_to_b_kj_per_mol": 96, "b_at_equilibrium": "<1"}
{"tautomer_a": "CC(=O)Oc1nc(C(C)=O)cs1", "tautomer_b": "C=C(O)Oc1nc(C(=C)O)cs1", "delta_h_a_to_b_kj_per_mol": 137, "delta_g_a_to_b_kj_per_mol": 143, "b_at_equilibrium": "<1"}
{"tautomer_a": "CC(=O)Oc1nc(C(C)C)cs1", "tautomer_b": "C=C(O)Oc1nc(C(C)C)cs1", "delta_h_a_to_b_kj_per_mol": 92, "delta_g_a_to_b_kj_per_mol": 96, "b_at_equilibrium": "<1"}
{"tautomer_a": "CC(=O)Oc1nc(C(N)=O)cs1", "tautomer_b": "C=C(O)Oc1nc(C(=N)O)cs1", "delta_h_a_to_b_kj_per_mol": 147, "delta_g_a_to_b_kj_per_mol": 152, "b_at_equilibrium": "<1"}
{"tautomer_a": "CC(=O)Oc1nc(C(N)=O)cs1", "tautomer_b": "C=C(O)Oc1nc(C(N)=O)cs1", "delta_h_a_to_b_kj_per_mol": 97, "delta_g_a_to_b_kj_per_mol": 100, "b_at_equilibrium": "<1"}
{"tautomer_a": "CC(=O)Oc1nc(C(N)=O)cs1", "tautomer_b": "CC(=O)Oc1nc(C(=N)O)cs1", "delta_h_a_to_b_kj_per_mol": 53, "delta_g_a_to_b_kj_per_mol": 55, "b_at_equilibrium": "<1"}
{"tautomer_a": "CC(=O)Oc1nc(C)cs1", "tautomer_b": "C=C(O)Oc1nc(C)cs1", "delta_h_a_to_b_kj_per_mol": 85, "delta_g_a_to_b_kj_per_mol": 90, "b_at_equilibrium": "<1"}
{"tautomer_a": "CC(=O)Oc1nc(CN)cs1", "tautomer_b": "C=C(O)Oc1nc(CN)cs1", "delta_h_a_to_b_kj_per_mol": 90, "delta_g_a_to_b_kj_per_mol": 93, "b_at_equilibrium": "<1"}
{"tautomer_a": "CC(=O)Oc1nc(CO)cs1", "tautomer_b": "C=C(O)Oc1nc(CO)cs1", "delta_h_a_to_b_kj_per_mol": 89, "delta_g_a_to_b_kj_per_mol": 93, "b_at_equilibrium": "<1"}
{"tautomer_a": "CC(=O)Oc1nc(Cc2ccccc2)cs1", "tautomer_b": "C=C(O)Oc1nc(Cc2ccccc2)cs1", "delta_h_a_to_b_kj_per_mol": 88, "delta_g_a_to_b_kj_per_mol": 91, "b_at_equilibrium": "<1"}
{"tautomer_a": "CC(=O)Oc1nc(N)cs1", "tautomer_b": "C=C(O)Oc1nc(N)cs1", "delta_h_a_to_b_kj_per_mol": 87, "delta_g_a_to_b_kj_per_mol": 92, "b_at_equilibrium": "<1"}
{"tautomer_a": "CC(=O)Oc1nc(S)cs1", "tautomer_b": "CC(=O)OC1=NC(=S)CS1", "delta_h_a_to_b_kj_per_mol": 28, "delta_g_a_to_b_kj_per_mol": 32, "b_at_equilibrium": "<1"}
{"tautomer_a": "CC(=O)Oc1nc(S)cs1", "tautomer_b": "C=C(O)OC1=NC(=S)CS1", "delta_h_a_to_b_kj_per_mol": 102, "delta_g_a_to_b_kj_per_mol": 110, "b_at_equilibrium": "<1"}
{"tautomer_a": "CC(=O)Oc1nc(S)cs1", "tautomer_b": "C=C(O)Oc1nc(S)cs1", "delta_h_a_to_b_kj_per_mol": 87, "delta_g_a_to_b_kj_per_mol": 93, "b_at_equilibrium": "<1"}
{"tautomer_a": "CC(=O)c1csc(Br)n1", "tautomer_b": "C=C(O)c1csc(Br)n1", "delta_h_a_to_b_kj_per_mol": 45, "delta_g_a_to_b_kj_per_mol": 48, "b_at_equilibrium": "<1"}
{"tautomer_a": "CC(=O)c1csc(C#N)n1", "tautomer_b": "C=C(O)c1csc(C#N)n1", "delta_h_a_to_b_kj_per_mol": 45, "delta_g_a_to_b_kj_per_mol": 48, "b_at_equilibrium": "<1"}
{"tautomer_a": "CC(=O)c1csc(C(C)=O)n1", "tautomer_b": "C=C(O)c1csc(C(=C)O)n1", "delta_h_a_to_b_kj_per_mol": 86, "delta_g_a_to_b_kj_per_mol": 92, "b_at_equilibrium": "<1"}
{"tautomer_a": "CC(=O)c1csc(C(C)=O)n1", "tautomer_b": "C=C(O)c1csc(C(C)=O)n1", "delta_h_a_to_b_kj_per_mol": 45, "delta_g_a_to_b_kj_per_mol": 48, "b_at_equilibrium": "<1"}
{"tautomer_a": "CC(=O)c1csc(C(C)=O)n1", "tautomer_b": "C=C(O)c1nc(C(C)=O)cs1", "delta_h_a_to_b_kj_per_mol": 40, "delta_g_a_to_b_kj_per_mol": 44, "b_at_equilibrium": "<1"}